Calculated reaction thermochemistry (isolated molecules, 298.15 K, machine-learned potential, ±0.8 kcal/mol)

reaction: type | ΔH (kcal/mol) | ΔG (kcal/mol) | log10 K
- C=CC1CC1c1ccc(Cl)c([N+](=O)[O-])c1 + O → C=CC1CC1c1ccc(Cl)cc1 + O[N+](=O)[O-]: reverse of the nitration of the aromatic ring with nitric acid | 23.6 | 22.2 | -16.2